# Acidities (calculated, gas phase, 298.15 K, ±0.02 eV)

## COC(=O)C1CCCC(C(=O)O)O1

ion formed	atom	deprotonation enthalpy (eV)
COC(=O)C1CCCC(C(=O)[O-])O1	O	14.662
COC(=O)[C-]1CCCC(C(=O)O)O1	C	15.612
COC(=O)C1CCC[C-](C(=O)O)O1	C	15.864

## NC1CSC(C(=O)O)C1

ion formed	atom	deprotonation enthalpy (eV)
NC1CSC(C(=O)[O-])C1	O	14.654
NC1CS[C-](C(=O)O)C1	C	15.682
[NH-]C1CSC(C(=O)O)C1	N	16.363

## C#CCC=C([SiH3])C1CC1

ion formed	atom	deprotonation enthalpy (eV)
[C-]#CCC=C([SiH3])C1CC1	C	16.277

## NCc1cccc(N)n1

ion formed	atom	deprotonation enthalpy (eV)
[NH-]c1cccc(CN)n1	N	15.575
[NH-]Cc1cccc(N)n1	N	17.019

## C=CC(O)NC(C)=O

ion formed	atom	deprotonation enthalpy (eV)
C=CC(O)[N-]C(C)=O	N	15.206
C=CC([O-])NC(C)=O	O	15.553
C=CC(O)NC([CH2-])=O	C	15.880

## NC(=O)C=CCC1CC1

ion formed	atom	deprotonation enthalpy (eV)
[NH-]C(=O)C=CCC1CC1	N	15.532

## O=C(O)N1CCOC(CO)C1

ion formed	atom	deprotonation enthalpy (eV)
O=C([O-])N1CCOC(CO)C1	O	14.681
O=C(O)N1CCOC(C[O-])C1	O	15.946